Geometry, calculated (isolated molecules, Å, at the energy minimum):

22
C7H9F3O2S
C -1.645 -0.238 -0.451
F 1.514 1.284 -2.902
O -0.416 0.346 -0.879
O -1.069 0.480 2.296
H 1.236 -0.365 0.867
S -0.742 -0.956 2.093
C -0.157 1.599 -0.456
C 0.953 2.243 -0.819
H -2.163 -0.600 -1.338
C 1.006 -1.050 1.677
C -1.393 -1.383 0.478
C 1.988 1.646 -1.703
H -0.878 2.040 0.219
F 2.550 0.543 -1.172
H -1.583 -3.426 0.960
F 2.981 2.518 -1.920
H -2.257 0.514 0.048
H 1.135 3.239 -0.454
H 1.544 -0.777 2.582
C -1.717 -2.648 0.220
H 1.234 -2.076 1.397
H -2.121 -2.933 -0.742

Structure: C=C(CO/C=C\C(F)(F)F)[S@@](C)=O